**Reaction thermochemistry, calculated (gas phase, 298.15 K, ±3 kJ/mol)**

{"reaction": "C=Cc1cccc(C=O)n1 + hydrogen bromide (Br) ⇌ O=Cc1cccc(CCBr)n1", "type": "addition of hydrogen bromide to the C=C bond", "delta_h_kj_per_mol": -64.9, "delta_g_kj_per_mol": -19.4}
{"reaction": "C=Cc1cccc(C=O)n1 + chlorine (ClCl) ⇌ C=Cc1nc(C=O)ccc1Cl + hydrogen chloride (Cl)", "type": "chlorination of the aromatic ring", "delta_h_kj_per_mol": -115.9, "delta_g_kj_per_mol": -114.0}
{"reaction": "C=Cc1cccc(C=O)n1 + nitric acid (O[N+](=O)[O-]) ⇌ C=Cc1ccc([N+](=O)[O-])c(C=O)n1 + water (O)", "type": "nitration of the aromatic ring with nitric acid", "delta_h_kj_per_mol": -84.6, "delta_g_kj_per_mol": -79.6}
{"reaction": "C=Cc1cccc(C=O)n1 + hydrogen chloride (Cl) ⇌ CC(Cl)c1cccc(C=O)n1", "type": "addition of hydrogen chloride to the C=C bond", "delta_h_kj_per_mol": -58.1, "delta_g_kj_per_mol": -13.1}
{"reaction": "O=C(O)C1CC(C(=O)O)C(=O)O1 + methanol (CO) ⇌ COC(=O)C1CC(C(=O)O)OC1=O + water (O)", "type": "esterification with methanol", "delta_h_kj_per_mol": -19.3, "delta_g_kj_per_mol": -16.5}
{"reaction": "O=C(O)C1CC(C(=O)O)C(=O)O1 + methane (C) ⇌ CC1CC(C(=O)O)C(=O)O1 + formic acid (O=CO)", "type": "exchange of groups with methane", "delta_h_kj_per_mol": 12.6, "delta_g_kj_per_mol": 4.5}
{"reaction": "O=C(O)C1CC(C(=O)O)C(=O)O1 + methane (C) ⇌ CC1CC(C(=O)O)OC1=O + formic acid (O=CO)", "type": "exchange of groups with methane", "delta_h_kj_per_mol": 27.6, "delta_g_kj_per_mol": 17.3}
{"reaction": "O=C(O)C1CC(C(=O)O)C(=O)O1 ⇌ O=C1CCC(C(=O)O)O1 + carbon dioxide (O=C=O)", "type": "loss of carbon dioxide", "delta_h_kj_per_mol": -32.1, "delta_g_kj_per_mol": -78.8}
{"reaction": "CC(=O)Nc1ccc2ccc(C(C)C)cc2n1 + water (O) ⇌ acetic acid (CC(=O)O) + CC(C)c1ccc2ccc(N)nc2c1", "type": "hydrolysis of the C(=O)-N bond", "delta_h_kj_per_mol": 4.4, "delta_g_kj_per_mol": -1.5}
{"reaction": "CC(=O)Nc1ccc2ccc(C(C)C)cc2n1 + chlorine (ClCl) ⇌ CC(=O)Nc1ccc2c(Cl)cc(C(C)C)cc2n1 + hydrogen chloride (Cl)", "type": "chlorination of the aromatic ring", "delta_h_kj_per_mol": -123.5, "delta_g_kj_per_mol": -121.1}
{"reaction": "CC(=O)Nc1ccc2ccc(C(C)C)cc2n1 + methane (C) ⇌ ethane (CC) + CC(C)c1ccc2ccc(NC=O)nc2c1", "type": "exchange of groups with methane", "delta_h_kj_per_mol": 37.0, "delta_g_kj_per_mol": 36.6}
{"reaction": "CC(=O)Nc1ccc2ccc(C(C)C)cc2n1 + nitric acid (O[N+](=O)[O-]) ⇌ CC(=O)Nc1cc([N+](=O)[O-])c2ccc(C(C)C)cc2n1 + water (O)", "type": "nitration of the aromatic ring with nitric acid", "delta_h_kj_per_mol": -104.8, "delta_g_kj_per_mol": -99.3}
{"reaction": "CSCC(=O)SCC1CC1 + methane (C) ⇌ CC(=O)SCC1CC1 + dimethyl sulfide (CSC)", "type": "exchange of groups with methane", "delta_h_kj_per_mol": 9.9, "delta_g_kj_per_mol": -0.6}
{"reaction": "CSCC(=O)SCC1CC1 + hydrogen ([H][H]) ⇌ CSCC(=O)SCC(C)C", "type": "opening of the three-membered ring with hydrogen", "delta_h_kj_per_mol": -161.0, "delta_g_kj_per_mol": -125.9}
{"reaction": "CSCC(=O)SCC1CC1 + methane (C) ⇌ CCSC + O=CSCC1CC1", "type": "exchange of groups with methane", "delta_h_kj_per_mol": 39.4, "delta_g_kj_per_mol": 29.1}
{"reaction": "CSCC(=O)SCC1CC1 + hydrogen ([H][H]) ⇌ CCCCSC(=O)CSC", "type": "opening of the three-membered ring with hydrogen", "delta_h_kj_per_mol": -152.4, "delta_g_kj_per_mol": -120.1}
{"reaction": "CC(C)c1cscc1[N+](=O)[O-] + methane (C) ⇌ propane (CCC) + Cc1cscc1[N+](=O)[O-]", "type": "exchange of groups with methane", "delta_h_kj_per_mol": 13.7, "delta_g_kj_per_mol": 3.9}
{"reaction": "CC(C)c1cscc1[N+](=O)[O-] + 3 hydrogen ([H][H]) ⇌ CC(C)c1cscc1N + 2 water (O)", "type": "reduction of the nitro group with hydrogen", "delta_h_kj_per_mol": -456.6, "delta_g_kj_per_mol": -445.4}
{"reaction": "CC(C)c1cscc1[N+](=O)[O-] + chlorine (ClCl) ⇌ CC(CCl)c1cscc1[N+](=O)[O-] + hydrogen chloride (Cl)", "type": "chlorination of a saturated carbon", "delta_h_kj_per_mol": -120.8, "delta_g_kj_per_mol": -118.2}
{"reaction": "CC(C)c1cscc1[N+](=O)[O-] + nitric acid (O[N+](=O)[O-]) ⇌ CC(C)c1csc([N+](=O)[O-])c1[N+](=O)[O-] + water (O)", "type": "nitration of the aromatic ring with nitric acid", "delta_h_kj_per_mol": -75.0, "delta_g_kj_per_mol": -71.8}
{"reaction": "NC(S)c1ccccc1 + chlorine (ClCl) ⇌ NC(S)(Cl)c1ccccc1 + hydrogen chloride (Cl)", "type": "chlorination of a saturated carbon", "delta_h_kj_per_mol": -130.1, "delta_g_kj_per_mol": -125.7}
{"reaction": "NC(S)c1ccccc1 + chlorine (ClCl) ⇌ NC(S)c1cccc(Cl)c1 + hydrogen chloride (Cl)", "type": "chlorination of the aromatic ring", "delta_h_kj_per_mol": -123.7, "delta_g_kj_per_mol": -121.3}
{"reaction": "NC(S)c1ccccc1 + methane (C) ⇌ toluene (Cc1ccccc1) + NCS", "type": "exchange of groups with methane", "delta_h_kj_per_mol": 16.0, "delta_g_kj_per_mol": 3.6}
{"reaction": "NC(S)c1ccccc1 + chlorine (ClCl) ⇌ NC(S)c1ccc(Cl)cc1 + hydrogen chloride (Cl)", "type": "chlorination of the aromatic ring", "delta_h_kj_per_mol": -123.2, "delta_g_kj_per_mol": -121.3}